# Calculated acidities of CSCN=CCS (gas phase, 298.15 K, from a machine-learned potential, ±0.4 kcal/mol)

| ion formed | atom | deprotonation enthalpy (kcal/mol) |
| --- | --- | --- |
| CSCN=CC[S-] | S | 345.3 |